# Enthalpies of isomers, computed (gas phase, 298.15 K)

## C15H19N5O2S2 (±0.3 kcal/mol)

isomer: relative enthalpy (kcal/mol)
- CN(c1csc(CC(=O)[C@H]2CN[C@@H]3NCSC[C@H]32)c1)c1cnon1: 1.5
- CN(c1csc(CC(=O)[C@H]2CN[C@@H]3NCSC[C@@H]32)c1)c1cnon1: 1.0
- CN(c1csc(CC(=O)[C@H]2CN[C@H]3NCSC[C@@H]32)c1)c1cnon1: 0.8
- CN(c1csc(CC(=O)[C@H]2CN[C@H]3NCSC[C@H]32)c1)c1cnon1: 0.0

## C9H16O3Si (±0.6 kcal/mol)

- C[Si](C)(C)CC(=O)C(=O)C[C@H]1CO1: 22.1
- C=C(CO/C=C/C(=O)O)[Si](C)(C)C: 10.0
- CC(=O)O/C=C\[C@H](C=O)[Si](C)(C)C: 0.0

## C13H13NO (±0.2 kcal/mol)

- COc1ccc(/C(=C/C#N)C2CC2)cc1: 0.3
- COc1ccc(/C(=C\C#N)C2CC2)cc1: 0.0

## C8H10O5 (±0.2 kcal/mol)

- COC(=O)/C=C/[C@H](C=O)OC(C)=O: 0.6
- COC(=O)/C=C\[C@H](C=O)OC(C)=O: 0.0

## C8H8N2OS (±0.2 kcal/mol)

- O=C(Cc1ccncc1)/N=C/S: 0.1
- O=C(Cc1ccncc1)/N=C\S: 0.0

## C9H14O2 (±0.5 kcal/mol)

- COC/C=C/C(=O)CC1CC1: 30.7
- COC(=O)CC#CCC(C)C: 13.3
- CC(=O)OCC#CCC(C)C: 11.9
- CCCC(=O)C(=O)CC1CC1: 7.8
- CC(C)CC(=O)/C=C/CC=O: 0.0

## C15H18F3N3O3 (±0.3 kcal/mol)

- Cc1ncc(OC(F)(F)F)c(C[C@]2(C(N)=O)CC[C@](C)(C=O)C2)n1: 2.1
- Cc1ncc(OC(F)(F)F)c(C[C@]2(C(N)=O)CC[C@@](C)(C=O)C2)n1: 0.0

## C9H15NO (±0.2 kcal/mol)

- C1C[C@H]2N[C@@H]3CC[C@H]3C[C@H]2O1: 9.2
- C1C[C@H]2N[C@H]3CC[C@@H]3C[C@@H]2O1: 8.7
- C1C[C@H]2N[C@H]3CC[C@@H]3C[C@H]2O1: 6.4
- C1C[C@H]2N[C@H]3CC[C@H]3C[C@H]2O1: 0.0